# Computed conformers of N#CCc1cc(Cc2ccccc2)no1 (isolated molecules, atoms numbered as in the SMILES, hydrogens last, ±0.004 eV)

conformer	shape	relative energy (eV)
1	C2-C3-C4-C5 -3°; C5-C6-C7-C8 -62°; C6-C7-C8-C9 115°	0.000
2	C2-C3-C4-C5 1°; C5-C6-C7-C8 60°; C6-C7-C8-C9 68°	0.000
3	C2-C3-C4-C5 2°; C5-C6-C7-C8 64°; C6-C7-C8-C9 -107°	0.002
4	C2-C3-C4-C5 3°; C5-C6-C7-C8 60°; C6-C7-C8-C9 -103°	0.003
5	C2-C3-C4-C5 101°; C5-C6-C7-C8 54°; C6-C7-C8-C9 -110°	0.058